# Electron affinities of radicals (computed, gas phase, 298.15 K, from a machine-learned potential, ±2 kJ/mol)

radical: anion; electron affinity (kJ/mol)
[O]CCC=CC(=O)OCC1CC1: O=C(C=CCC[O-])OCC1CC1; 210.7
[O]c1coc(C(=O)O)n1: O=C(O)c1nc([O-])co1; 280.2
[O]C(=O)c1nc(O)co1: O=C([O-])c1nc(O)co1; 385.3